Heats of reaction (computed, isolated molecules, 298.15 K, ±0.5 kcal/mol)

reaction	reaction enthalpy (kcal/mol)	ΔG (kcal/mol)
C=CC(O)C(O)CN = C=CC(=O)C(O)CN + [H][H] (hydrogen)	15.1	5.8